# Calculated bond dissociation enthalpy by substituent (gas phase, 298.15 K, ±0.5 kcal/mol)

substituent: molecule, product, bond dissociation enthalpy (kcal/mol)
- vinyl: C=CCCc1cccc(Cc2ccccc2)c1, C=CCCc1[c]c(Cc2ccccc2)ccc1 + [H], 111.9
- dimethylamino: CN(C)CCc1cccc(Cc2ccccc2)c1, CN(C)CCc1[c]c(Cc2ccccc2)ccc1 + [H], 112.0
- hydroxy: OCCc1cccc(Cc2ccccc2)c1, OCCc1[c]c(Cc2ccccc2)ccc1 + [H], 112.0
- isopropyl: CC(C)CCc1cccc(Cc2ccccc2)c1, CC(C)CCc1[c]c(Cc2ccccc2)ccc1 + [H], 112.1
- amino: NCCc1cccc(Cc2ccccc2)c1, NCCc1[c]c(Cc2ccccc2)ccc1 + [H], 112.2
- ethyl: CCCCc1cccc(Cc2ccccc2)c1, CCCCc1[c]c(Cc2ccccc2)ccc1 + [H], 112.2
- carboxy: O=C(O)CCc1cccc(Cc2ccccc2)c1, O=C(O)CCc1[c]c(Cc2ccccc2)ccc1 + [H], 112.3
- formyl: O=CCCc1cccc(Cc2ccccc2)c1, O=CCCc1[c]c(Cc2ccccc2)ccc1 + [H], 112.5
- H: CCc1cccc(Cc2ccccc2)c1, CCc1[c]c(Cc2ccccc2)ccc1 + [H], 112.5
- aminomethyl: NCCCc1cccc(Cc2ccccc2)c1, NCCCc1[c]c(Cc2ccccc2)ccc1 + [H], 112.5
- cyclopropyl: c1ccc(Cc2cccc(CCC3CC3)c2)cc1, [c]1c(CCC2CC2)cccc1Cc1ccccc1 + [H], 112.6
- mercapto: SCCc1cccc(Cc2ccccc2)c1, SCCc1[c]c(Cc2ccccc2)ccc1 + [H], 112.6
- methylthio: CSCCc1cccc(Cc2ccccc2)c1, CSCCc1[c]c(Cc2ccccc2)ccc1 + [H], 112.6
- methyl: CCCc1cccc(Cc2ccccc2)c1, CCCc1[c]c(Cc2ccccc2)ccc1 + [H], 112.7
- chloro: ClCCc1cccc(Cc2ccccc2)c1, ClCCc1[c]c(Cc2ccccc2)ccc1 + [H], 112.7
- fluoro: FCCc1cccc(Cc2ccccc2)c1, FCCc1[c]c(Cc2ccccc2)ccc1 + [H], 112.7
- ethynyl: C#CCCc1cccc(Cc2ccccc2)c1, C#CCCc1[c]c(Cc2ccccc2)ccc1 + [H], 112.8
- cyano: N#CCCc1cccc(Cc2ccccc2)c1, N#CCCc1[c]c(Cc2ccccc2)ccc1 + [H], 112.9
- bromo: BrCCc1cccc(Cc2ccccc2)c1, BrCCc1[c]c(Cc2ccccc2)ccc1 + [H], 112.9
- carbamoyl: NC(=O)CCc1cccc(Cc2ccccc2)c1, NC(=O)CCc1[c]c(Cc2ccccc2)ccc1 + [H], 113.0

- H: Cc1cccnc1 (3-methylpyridine), Cc1c[c]cnc1 + [H], 112.8
- tert-butyl: Cc1cccnc1C(C)(C)C, Cc1c[c]cnc1C(C)(C)C + [H], 113.1
- isopropyl: Cc1cccnc1C(C)C, Cc1c[c]cnc1C(C)C + [H], 113.2
- benzyl: Cc1cccnc1Cc1ccccc1, Cc1c[c]cnc1Cc1ccccc1 + [H], 113.2
- ethynyl: C#Cc1ncccc1C, C#Cc1nc[c]cc1C + [H], 113.3
- vinyl: C=Cc1ncccc1C, C=Cc1nc[c]cc1C + [H], 113.3
- aminomethyl: Cc1cccnc1CN, Cc1c[c]cnc1CN + [H], 113.4
- cyclopropyl: Cc1cccnc1C1CC1, Cc1c[c]cnc1C1CC1 + [H], 113.4
- carbamoyl: Cc1cccnc1C(N)=O, Cc1c[c]cnc1C(N)=O + [H], 113.4
- trifluoromethyl: Cc1cccnc1C(F)(F)F, Cc1c[c]cnc1C(F)(F)F + [H], 113.5
- methylsulfonyl: Cc1cccnc1S(C)(=O)=O, Cc1c[c]cnc1S(C)(=O)=O + [H], 113.7
- dimethylamino: Cc1cccnc1N(C)C, Cc1c[c]cnc1N(C)C + [H], 113.8
- methylthio: CSc1ncccc1C, CSc1nc[c]cc1C + [H], 113.8
- hydroxymethyl: Cc1cccnc1CO, Cc1c[c]cnc1CO + [H], 113.8
- mercapto: Cc1cccnc1S, Cc1c[c]cnc1S + [H], 113.8
- acetamido: CC(=O)Nc1ncccc1C, CC(=O)Nc1nc[c]cc1C + [H], 113.9
- chloro: Cc1cccnc1Cl, Cc1c[c]cnc1Cl + [H], 113.9
- acetoxy: CC(=O)Oc1ncccc1C, CC(=O)Oc1nc[c]cc1C + [H], 114.0
- nitro: Cc1cccnc1[N+](=O)[O-], Cc1c[c]cnc1[N+](=O)[O-] + [H], 114.1
- fluoro: Cc1cccnc1F, Cc1c[c]cnc1F + [H], 114.4

- methylsulfonyl: CS(=O)(=O)CC(O)CO, CS(=O)(=O)C[CH]O + [CH2]O, 82.8
- nitro: O=[N+]([O-])CC(O)CO, O=[N+]([O-])C[CH]O + [CH2]O, 83.7
- tert-butyl: CC(C)(C)CC(O)CO, CC(C)(C)C[CH]O + [CH2]O, 84.0
- methylthio: CSCC(O)CO, CSC[CH]O + [CH2]O, 84.1
- hydroxymethyl: OCCC(O)CO, O[CH]CCO + [CH2]O, 84.1
- aminomethyl: NCCC(O)CO, NCC[CH]O + [CH2]O, 84.1
- amino: NCC(O)CO, NC[CH]O + [CH2]O, 84.8
- hydroxy: OCC(O)CO (glycerol), [CH2]O + O[CH]CO, 85.0
- cyclopropyl: OCC(O)CC1CC1, [CH2]O + O[CH]CC1CC1, 85.1
- H: CC(O)CO, C[CH]O + [CH2]O, 85.1
- fluoro: OCC(O)CF, [CH2]O + O[CH]CF, 85.1
- vinyl: C=CCC(O)CO, C=CC[CH]O + [CH2]O, 85.2
- diazomethyl: [N-]=[N+]=CCC(O)CO, [N-]=[N+]=CC[CH]O + [CH2]O, 85.2
- benzyl: OCC(O)CCc1ccccc1, [CH2]O + O[CH]CCc1ccccc1, 85.2
- ethyl: CCCC(O)CO, CCC[CH]O + [CH2]O, 85.2
- carboxy: O=C(O)CC(O)CO, O=C(O)C[CH]O + [CH2]O, 85.3
- methoxy: COCC(O)CO, COC[CH]O + [CH2]O, 85.4
- methyl: CCC(O)CO, CC[CH]O + [CH2]O, 85.5
- ethynyl: C#CCC(O)CO, C#CC[CH]O + [CH2]O, 85.9
- cyano: N#CCC(O)CO, N#CC[CH]O + [CH2]O, 86.7